Bonds broken and formed (calculated, isolated molecules, 298.15 K, bond dissociation enthalpies in kJ/mol, machine-learned potential, ±2 kJ/mol):

CSc1coc(C)n1 + hydrogen peroxide (OO) → water (O) + CSc1coc(CO)n1: ΔH -247.0 kJ/mol
  broken: H-C in CSc1coc(C)n1 376.4, O-O in hydrogen peroxide (OO) 209.5
  formed: H-O in water (O) 496.4, C-O in CSc1coc(CO)n1 336.5

CC#CC(C)O[N+](=O)[O-] + chlorine (ClCl) → chloromethane (CCl) + CC#CC(Cl)O[N+](=O)[O-]: ΔH -60.9 kJ/mol
  broken: C-C in CC#CC(C)O[N+](=O)[O-] 336.9, Cl-Cl in chlorine (ClCl) 242.0
  formed: C-Cl in chloromethane (CCl) 349.7, C-Cl in CC#CC(Cl)O[N+](=O)[O-] 290.1